# Computed acidities (gas phase, 298.15 K, ±0.6 kcal/mol)

## CC(C)CC(=O)NCc1ccccc1

{"ion_formed": "CC(C)CC(=O)[N-]Cc1ccccc1", "atom": "N", "deprotonation_enthalpy_kcal_per_mol": 354.4}
{"ion_formed": "CC(C)[CH-]C(=O)NCc1ccccc1", "atom": "C", "deprotonation_enthalpy_kcal_per_mol": 371.2}

## CC(C)CNC(=O)CBr

{"ion_formed": "CC(C)C[N-]C(=O)CBr", "atom": "N", "deprotonation_enthalpy_kcal_per_mol": 353.0}
{"ion_formed": "CC(C)CNC(=O)[CH-]Br", "atom": "C", "deprotonation_enthalpy_kcal_per_mol": 365.6}

## CC(C)CNC(=O)CC(=O)N=[N+]=[N-]

{"ion_formed": "CC(C)CNC(=O)[CH-]C(=O)N=[N+]=[N-]", "atom": "C", "deprotonation_enthalpy_kcal_per_mol": 332.1}
{"ion_formed": "CC(C)C[N-]C(=O)CC(=O)N=[N+]=[N-]", "atom": "N", "deprotonation_enthalpy_kcal_per_mol": 350.4}